Conformers of C=C[C@@H](C(=O)c1ccccc1C)[C@@H]1CCSC[C@@H]1Oc1cnsc1 (computed, gas phase, atoms numbered as in the SMILES, hydrogens last, ±0.004 eV)

| conformer | shape | relative energy (eV) |
| --- | --- | --- |
| 1 | C1-C2-C3-C4 114°; C2-C3-C4-O5 89°; C3-C4-C6-C7 125°; C2-C3-C13-C14 179°; C17-C18-O19-C20 65°; C3 on C13 equatorial; O19 on C18 axial | 0.000 |
| 2 | C1-C2-C3-C4 114°; C2-C3-C4-O5 90°; C3-C4-C6-C7 125°; C2-C3-C13-C14 179°; C17-C18-O19-C20 67°; C3 on C13 equatorial; O19 on C18 axial | 0.008 |
| 3 | C1-C2-C3-C4 -32°; C2-C3-C4-O5 75°; C3-C4-C6-C7 -142°; C2-C3-C13-C14 172°; C17-C18-O19-C20 75°; C3 on C13 equatorial; O19 on C18 axial | 0.027 |
| 4 | C1-C2-C3-C4 -48°; C2-C3-C4-O5 95°; C3-C4-C6-C7 -42°; C2-C3-C13-C14 -174°; C17-C18-O19-C20 162°; C3 on C13 axial; O19 on C18 equatorial | 0.058 |
| 5 | C1-C2-C3-C4 4°; C2-C3-C4-O5 74°; C3-C4-C6-C7 33°; C2-C3-C13-C14 70°; C17-C18-O19-C20 86°; C3 on C13 equatorial; O19 on C18 axial | 0.118 |